**Calculated enthalpies of isomers (isolated molecules, 298.15 K)**

C8H10O3 (±0.9 kJ/mol):

isomer: relative enthalpy (kJ/mol)
CC#C/C=C\[C@H](O)CC(=O)O: 0
CC#C/C=C/[C@H](O)CC(=O)O: 2

C5H7NO2 (±0.8 kJ/mol):

C=C[C@H]1C[C@@H]1[N+](=O)[O-]: 0
C=C[C@H]1C[C@H]1[N+](=O)[O-]: 4

C12H20O3 (±1 kJ/mol):

C=C[C@H]1CC[C@H](C(C)(C)O)[C@@H](C(C)=O)O1: 0
C=C[C@H]1CC[C@H](C(C)(C)O)[C@H](C(C)=O)O1: 2
C=C[C@H]1CC[C@@H](C(C)(C)O)[C@H](C(C)=O)O1: 8
C=C[C@H]1CC[C@@H](C(C)(C)O)[C@@H](C(C)=O)O1: 11

C7H10O5S (±1 kJ/mol):

C[S@](=O)CC(=O)/C=C(\O)CC(=O)O: 0
C[S@](=O)CC(=O)/C=C(/O)CC(=O)O: 20

C10H15Cl (±2 kJ/mol):

C=C[C@H](Cl)C[C@@H](C=C)C(=C)C: 0
C=CC[C@H](C=C)C[C@@H](Cl)C=C: 11
CC#C[C@H](Cl)CCC1CCC1: 70

C18H21N5 (±1.4 kJ/mol):

C(=N\c1ccc2c(n1)CCCC2)/[C@H]1CCCCc2ncnnc21: 0
C(=N/c1ccc2c(n1)CCCC2)/[C@H]1CCCCc2ncnnc21: 12